Relaxed molecules, computed positions (Å). Atoms in the order of the SMILES, hydrogens last

{"atoms": ["N", "C", "C", "C", "C", "N", "C", "C", "O", "H", "H", "H", "H", "H", "H"],
 "positions": [[-0.475, 0.008, 4.983], [-0.193, 0.194, 3.875], [0.181, 0.429, 2.517], [-0.564, 0.004, 1.485], [-0.154, 0.248, 0.111], [-0.879, -0.165, -0.852], [-0.418, 0.082, -2.172], [0.64, -0.737, -2.754], [0.88, 0.628, -2.376], [1.104, 0.969, 2.355], [-1.488, -0.534, 1.641], [0.782, 0.784, -0.061], [-1.188, 0.491, -2.814], [0.656, -0.928, -3.819], [1.119, -1.472, -2.12]]}

Bonds of each atom but hydrogen, with their lengths:
N1: C2 1.158
C2: N1 1.158, C3 1.428
C3: C2 1.428, C4 1.342, H10 1.082
C4: C3 1.342, C5 1.454, H11 1.081
C5: C4 1.454, N6 1.274, H12 1.092
N6: C5 1.274, C7 1.420
C7: N6 1.420, C8 1.459, O9 1.423, H13 1.083
C8: C7 1.459, O9 1.437, H14 1.082, H15 1.082
O9: C7 1.423, C8 1.437

Double bonds: C3=C4, C5=N6
Triple bond: N1#C2

C3=C4 E: C2 and C5 on opposite sides
C5=N6 E: C4 and C7 on opposite sides

SMILES: N#C/C=C/C=N/[C@@H]1CO1

---

{"atoms": ["C", "O", "C", "O", "C", "C", "C", "C", "O", "C", "C", "O", "H", "H", "H", "H", "H", "H", "H", "H", "H", "H"],
 "positions": [[-0.215, -3.958, 0.995], [-0.679, -2.687, 1.462], [-0.35, -1.651, 0.675], [0.292, -1.773, -0.343], [-0.875, -0.389, 1.231], [-0.868, 0.777, 0.575], [-0.338, 1.023, -0.803], [-1.009, 2.217, -1.458], [-1.528, 3.114, -0.838], [1.157, 1.291, -0.739], [1.68, 2.604, -0.371], [1.682, 2.168, -1.738], [-0.574, -4.681, 1.718], [0.87, -3.968, 0.944], [-0.621, -4.167, 0.009], [-1.3, -0.451, 2.222], [-1.276, 1.649, 1.07], [-0.481, 0.15, -1.44], [-0.976, 2.235, -2.557], [1.758, 0.413, -0.545], [2.66, 2.674, 0.081], [0.99, 3.411, -0.154]]}

Bonds of each atom but hydrogen, with their lengths:
C1: O2 1.431, H13 1.084, H14 1.086, H15 1.087
O2: C1 1.431, C3 1.342
C3: O2 1.342, O4 1.210, C5 1.476
O4: C3 1.210
C5: C3 1.476, C6 1.338, H16 1.080
C6: C5 1.338, C7 1.497, H17 1.083
C7: C6 1.497, C8 1.518, C10 1.520, H18 1.090
C8: C7 1.518, O9 1.208, H19 1.100
O9: C8 1.208
C10: C7 1.520, C11 1.460, O12 1.429, H20 1.082
C11: C10 1.460, O12 1.435, H21 1.081, H22 1.084
O12: C10 1.429, C11 1.435

Double bonds: C3=O4, C5=C6, C8=O9

C7 [C@@H]: H18, C8, C10 clockwise seen from C6
C5=C6 Z: C3 and C7 on the same side

SMILES: COC(=O)/C=C\[C@@H](C=O)[C@@H]1CO1